Calculated proton affinities (gas phase, 298.15 K, ±2 kJ/mol)

C=CC(NC(C)=O)OC=Cc1cccs1:

ion formed: atom, proton affinity (kJ/mol)
C=CC(NC(C)=[OH+])OC=Cc1cccs1: O, 905.1

CN(C)c1cc2cccc(C(N)=O)c2[nH]1:

C[NH+](C)c1cc2cccc(C(N)=O)c2[nH]1: N, 927.6
CN(C)c1cc2cccc(C(N)=[OH+])c2[nH]1: O, 898.1

COC(=O)CC=CC(N)=O:

COC(=O)CC=CC(N)=[OH+]: O, 939.9

C=CC(C)(C)CCO:

C=CC(C)(C)CC[OH2+]: O, 837.4